# Bond dissociation enthalpies of CCc1cocc1CO (computed, isolated molecules, 298.15 K, ±0.02 eV)

bond  radicals formed                          bond dissociation enthalpy (eV)
C-C   methyl radical, [CH3] + [CH2]c1cocc1CO   3.395
C-C   ethyl radical, [CH2]C + OCc1[c]coc1      4.772
C-C   CCc1[c]coc1 + [CH2]O                     4.615
C-O   [CH2]c1cocc1CC + hydroxyl radical, [OH]  3.568
C-H   [CH2]Cc1cocc1CO + hydrogen atom, [H]     4.393
C-H   C[CH]c1cocc1CO + hydrogen atom, [H]      3.820
C-H   CCc1[c]occ1CO + hydrogen atom, [H]       5.189
C-H   CCc1co[c]c1CO + hydrogen atom, [H]       5.173
C-H   CCc1cocc1[CH]O + hydrogen atom, [H]      3.717
O-H   CCc1cocc1C[O] + hydrogen atom, [H]       4.605